## Computed bond lengths and angles (isolated molecules, atoms numbered as in the SMILES, hydrogens last)

### CC(C)CC(=O)/C=C/C[N+](=O)[O-]

bond: length (Å)
- C1-C2: 1.524
- C2-C3: 1.523
- C2-C4: 1.524
- C4-C5: 1.513
- C5=O6: 1.215
- C5-C7: 1.486
- C7=C8: 1.335
- C8-C9: 1.491
- C9-N10: 1.503
- N10=O11: 1.218
- N10-O12: 1.221

angle: value (degrees)
- C1-C2-C3: 110.7
- C1-C2-C4: 111.0
- C3-C2-C4: 109.8
- C2-C4-C5: 114.2
- C4-C5-O6: 122.3
- C4-C5-C7: 119.0
- O6-C5-C7: 118.7
- C5-C7-C8: 124.6
- C7-C8-C9: 122.2
- C8-C9-N10: 110.3
- C9-N10-O11: 117.5
- C9-N10-O12: 116.7
- O11-N10-O12: 125.8

### CC(C)CC(=O)/C=C\C[N+](=O)[O-]

bond: length (Å)
- C1-C2: 1.523
- C2-C3: 1.524
- C2-C4: 1.522
- C4-C5: 1.510
- C5=O6: 1.218
- C5-C7: 1.482
- C7=C8: 1.338
- C8-C9: 1.491
- C9-N10: 1.503
- N10=O11: 1.221
- N10-O12: 1.219

angle: value (degrees)
- C1-C2-C3: 110.6
- C1-C2-C4: 110.0
- C3-C2-C4: 111.0
- C2-C4-C5: 114.9
- C4-C5-O6: 122.7
- C4-C5-C7: 116.1
- O6-C5-C7: 121.2
- C5-C7-C8: 123.6
- C7-C8-C9: 124.8
- C8-C9-N10: 111.5
- C9-N10-O11: 118.5
- C9-N10-O12: 116.2
- O11-N10-O12: 125.3

### CC(C)C/C=C\C(=O)CC(=O)O

bond: length (Å)
- C1-C2: 1.523
- C2-C3: 1.522
- C2-C4: 1.538
- C4-C5: 1.494
- C5=C6: 1.345
- C6-C7: 1.470
- C7=O8: 1.226
- C7-C9: 1.514
- C9-C10: 1.525
- C10=O11: 1.200
- C10-O12: 1.331

angle: value (degrees)
- C1-C2-C3: 110.8
- C1-C2-C4: 111.6
- C3-C2-C4: 109.6
- C2-C4-C5: 112.5
- C4-C5-C6: 127.4
- C5-C6-C7: 125.2
- C6-C7-O8: 123.0
- C6-C7-C9: 115.6
- O8-C7-C9: 121.3
- C7-C9-C10: 118.6
- C9-C10-O11: 120.5
- C9-C10-O12: 117.0
- O11-C10-O12: 122.4

### CC(C)C/C=C/C(=O)CCN

bond: length (Å)
- C1-C2: 1.523
- C2-C3: 1.523
- C2-C4: 1.534
- C4-C5: 1.491
- C5=C6: 1.336
- C6-C7: 1.484
- C7=O8: 1.218
- C7-C9: 1.511
- C9-C10: 1.515
- C10-N11: 1.461

angle: value (degrees)
- C1-C2-C3: 110.8
- C1-C2-C4: 110.1
- C3-C2-C4: 111.2
- C2-C4-C5: 112.9
- C4-C5-C6: 125.3
- C5-C6-C7: 121.4
- C6-C7-O8: 122.1
- C6-C7-C9: 116.0
- O8-C7-C9: 121.9
- C7-C9-C10: 113.3
- C9-C10-N11: 109.9

### CC(C)C/C=C\C(=O)CCN

bond: length (Å)
- C1-C2: 1.523
- C2-C3: 1.522
- C2-C4: 1.536
- C4-C5: 1.496
- C5=C6: 1.343
- C6-C7: 1.480
- C7=O8: 1.220
- C7-C9: 1.513
- C9-C10: 1.515
- C10-N11: 1.461

angle: value (degrees)
- C1-C2-C3: 110.8
- C1-C2-C4: 111.6
- C3-C2-C4: 109.8
- C2-C4-C5: 112.6
- C4-C5-C6: 126.9
- C5-C6-C7: 125.5
- C6-C7-O8: 123.1
- C6-C7-C9: 115.4
- O8-C7-C9: 121.5
- C7-C9-C10: 113.3
- C9-C10-N11: 110.1